**Enthalpies of homolysis (computed, gas phase, 298.15 K, ±2 kJ/mol)**

c1cnc2c(c1)CCOCCC2

{"bond": "C-H", "radicals_formed": "[c]1cnc2c(c1)CCOCCC2 + [H] (hydrogen atom)", "enthalpy_of_homolysis_kj_per_mol": 473.6}
{"bond": "C-H", "radicals_formed": "[c]1ccc2c(n1)CCCOCC2 + [H] (hydrogen atom)", "enthalpy_of_homolysis_kj_per_mol": 448.5}
{"bond": "C-H", "radicals_formed": "[c]1ccnc2c1CCOCCC2 + [H] (hydrogen atom)", "enthalpy_of_homolysis_kj_per_mol": 466.9}
{"bond": "C-H", "radicals_formed": "[CH]1COCCCc2ncccc21 + [H] (hydrogen atom)", "enthalpy_of_homolysis_kj_per_mol": 391.4}
{"bond": "C-H", "radicals_formed": "[CH]1Cc2cccnc2CCCO1 + [H] (hydrogen atom)", "enthalpy_of_homolysis_kj_per_mol": 403.6}
{"bond": "C-H", "radicals_formed": "[CH]1CCc2ncccc2CCO1 + [H] (hydrogen atom)", "enthalpy_of_homolysis_kj_per_mol": 401.1}
{"bond": "C-H", "radicals_formed": "[CH]1COCCc2cccnc2C1 + [H] (hydrogen atom)", "enthalpy_of_homolysis_kj_per_mol": 418.7}
{"bond": "C-H", "radicals_formed": "[CH]1CCOCCc2cccnc21 + [H] (hydrogen atom)", "enthalpy_of_homolysis_kj_per_mol": 394.7}

c1cnc2c(c1)NC2

{"bond": "C-H", "radicals_formed": "[c]1cnc2c(c1)NC2 + [H] (hydrogen atom)", "enthalpy_of_homolysis_kj_per_mol": 472.5}
{"bond": "C-H", "radicals_formed": "[c]1ccc2c(n1)CN2 + [H] (hydrogen atom)", "enthalpy_of_homolysis_kj_per_mol": 458.1}
{"bond": "C-H", "radicals_formed": "[c]1ccnc2c1NC2 + [H] (hydrogen atom)", "enthalpy_of_homolysis_kj_per_mol": 469.7}
{"bond": "N-H", "radicals_formed": "c1cnc2c(c1)[N]C2 + [H] (hydrogen atom)", "enthalpy_of_homolysis_kj_per_mol": 369.1}
{"bond": "C-H", "radicals_formed": "[CH]1Nc2cccnc21 + [H] (hydrogen atom)", "enthalpy_of_homolysis_kj_per_mol": 391.2}